# Calculated conformers (gas phase, atoms numbered as in the SMILES, hydrogens last, ±0.4 kJ/mol)

## CC[C@@H]1CN(CC)[C@@H]2CC[C@@H]([C@@](O)(/C(Cl)=N/O)[C@H]3CCSC3)[C@@H]12

conformer,shape,energy above the lowest (kJ/mol)
1,C1-C2-C3-C4 -72°; C4-N5-C6-C7 -171°; C10-C11-C12-O13 63°; C11-C12-O13-H43 171°; C11-C12-C14-Cl15 -142°,0.0
2,C1-C2-C3-C4 72°; C4-N5-C6-C7 -68°; C10-C11-C12-O13 62°; C11-C12-O13-H43 133°; C11-C12-C14-Cl15 54°; hydrogen bond O13-H···N16 1.99 Å,0.7
3,C1-C2-C3-C4 -67°; C4-N5-C6-C7 69°; C10-C11-C12-O13 59°; C11-C12-O13-H43 125°; C11-C12-C14-Cl15 61°; hydrogen bond O13-H···N16 2.01 Å,8.5
4,C1-C2-C3-C4 -71°; C4-N5-C6-C7 -68°; C10-C11-C12-O13 66°; C11-C12-O13-H43 -57°; C11-C12-C14-Cl15 -140°,10.0
5,C1-C2-C3-C4 -73°; C4-N5-C6-C7 -67°; C10-C11-C12-O13 53°; C11-C12-O13-H43 63°; C11-C12-C14-Cl15 -134°,11.7

## CC[C@@H]1CN(CC)[C@@H]2CC[C@@H]([C@](O)(/C(Cl)=N/O)[C@@H]3CCSC3)[C@H]12

conformer,shape,energy above the lowest (kJ/mol)
1,C1-C2-C3-C4 -66°; C4-N5-C6-C7 175°; C10-C11-C12-O13 -170°; C11-C12-O13-H43 -160°; C11-C12-C14-Cl15 110°,0.0
2,C1-C2-C3-C4 -64°; C4-N5-C6-C7 175°; C10-C11-C12-O13 -40°; C11-C12-O13-H43 -103°; C11-C12-C14-Cl15 -73°; hydrogen bond O13-H···N16 2.00 Å,2.8
3,C1-C2-C3-C4 -162°; C4-N5-C6-C7 -69°; C10-C11-C12-O13 -178°; C11-C12-O13-H43 -180°; C11-C12-C14-Cl15 101°,7.3
4,C1-C2-C3-C4 -72°; C4-N5-C6-C7 -67°; C10-C11-C12-O13 158°; C11-C12-O13-H43 176°; C11-C12-C14-Cl15 69°,7.5
5,C1-C2-C3-C4 -63°; C4-N5-C6-C7 64°; C10-C11-C12-O13 60°; C11-C12-O13-H43 -55°; C11-C12-C14-Cl15 151°,10.3

## CC[C@@H]1CN(CC)[C@@H]2CC[C@@H]([C@](O)(/C(Cl)=N\O)[C@H]3CCSC3)[C@H]12

conformer,shape,energy above the lowest (kJ/mol)
1,C1-C2-C3-C4 -62°; C4-N5-C6-C7 175°; C10-C11-C12-O13 64°; C11-C12-O13-H43 -160°; C11-C12-C14-Cl15 -36°; hydrogen bond O13-H···O17 1.82 Å,0.0
2,C1-C2-C3-C4 -152°; C4-N5-C6-C7 -173°; C10-C11-C12-O13 66°; C11-C12-O13-H43 -74°; C11-C12-C14-Cl15 111°,3.8
3,C1-C2-C3-C4 -70°; C4-N5-C6-C7 -66°; C10-C11-C12-O13 -36°; C11-C12-O13-H43 -65°; C11-C12-C14-Cl15 -99°; hydrogen bond O13-H···O17 1.87 Å,6.0

## CC(=O)COc1cccc(C(C)=O)c1

conformer,shape,energy above the lowest (kJ/mol)
1,C1-C2-C4-O5 30°; C2-C4-O5-C6 71°; C4-O5-C6-C7 180°; C9-C10-C11-C12 180°,0.0
2,C1-C2-C4-O5 6°; C2-C4-O5-C6 -178°; C4-O5-C6-C7 180°; C9-C10-C11-C12 0°,0.5
3,C1-C2-C4-O5 26°; C2-C4-O5-C6 73°; C4-O5-C6-C7 -1°; C9-C10-C11-C12 0°,1.1
4,C1-C2-C4-O5 25°; C2-C4-O5-C6 74°; C4-O5-C6-C7 -2°; C9-C10-C11-C12 180°,1.2
5,C1-C2-C4-O5 -171°; C2-C4-O5-C6 71°; C4-O5-C6-C7 -177°; C9-C10-C11-C12 1°,3.1

## C#CC/N=C(/CS)OC

conformer,shape,energy above the lowest (kJ/mol)
1,C2-C3-N4-C5 -78°; N4-C5-C6-S7 -100°; C5-C6-S7-H15 53°; N4-C5-O8-C9 -174°,0.0
2,C2-C3-N4-C5 76°; N4-C5-C6-S7 -103°; C5-C6-S7-H15 58°; N4-C5-O8-C9 -171°,0.3
3,C2-C3-N4-C5 179°; N4-C5-C6-S7 -101°; C5-C6-S7-H15 57°; N4-C5-O8-C9 -174°,0.8
4,C2-C3-N4-C5 179°; N4-C5-C6-S7 -1°; C5-C6-S7-H15 1°; N4-C5-O8-C9 179°,6.9

## C#CC/N=C(\CS)OC

conformer,shape,energy above the lowest (kJ/mol)
1,C2-C3-N4-C5 76°; N4-C5-C6-S7 88°; C5-C6-S7-H15 59°; N4-C5-O8-C9 -1°,0.0
2,C2-C3-N4-C5 68°; N4-C5-C6-S7 -112°; C5-C6-S7-H15 -64°; N4-C5-O8-C9 3°,3.5
3,C2-C3-N4-C5 79°; N4-C5-C6-S7 95°; C5-C6-S7-H15 -69°; N4-C5-O8-C9 -3°,4.3
4,C2-C3-N4-C5 79°; N4-C5-C6-S7 84°; C5-C6-S7-H15 -176°; N4-C5-O8-C9 -1°,6.1
5,C2-C3-N4-C5 -178°; N4-C5-C6-S7 89°; C5-C6-S7-H15 57°; N4-C5-O8-C9 -2°,6.4